## Reaction enthalpies from bond strengths (computed, isolated molecules, 298.15 K, bond dissociation enthalpies in kJ/mol, from a machine-learned potential, ±2 kJ/mol)

C#CC=CCC(=O)O + O -> O=C(O)CO + C#CC=C: ΔH 61.4 kJ/mol
  broken: C-C in C#CC=CCC(=O)O 416.8, O-H in O 496.4
  formed: C-O in O=C(O)CO 379.1, C-H in C#CC=C 472.7